Isomers, computed (isolated molecules, 298.15 K)

C12H12F2O2 (±0.3 kcal/mol)

{"isomer": "Cc1ccc([C@@H](O)/C=C/C(=O)C(F)F)cc1", "relative_enthalpy_kcal_per_mol": 0.0}
{"isomer": "Cc1ccc([C@@H](O)/C=C\\C(=O)C(F)F)cc1", "relative_enthalpy_kcal_per_mol": 1.6}

C8H10O4S (±0.2 kcal/mol)

{"isomer": "C#CCC(=O)/C=C/[C@@H](O)S(C)(=O)=O", "relative_enthalpy_kcal_per_mol": 0.0}
{"isomer": "C#CCC(=O)/C=C\\[C@@H](O)S(C)(=O)=O", "relative_enthalpy_kcal_per_mol": 0.8}

C10H19NO2 (±0.2 kcal/mol)

{"isomer": "CN(C)[C@@]12CCCCO[C@@H]1OCC2", "relative_enthalpy_kcal_per_mol": 0.0}
{"isomer": "CN(C)[C@@]12CCCCO[C@H]1OCC2", "relative_enthalpy_kcal_per_mol": 4.8}

C13H13F (±0.2 kcal/mol)

{"isomer": "C=C(/C=C/C1CC1)c1ccc(F)cc1", "relative_enthalpy_kcal_per_mol": 0.0}
{"isomer": "C=C(/C=C\\C1CC1)c1ccc(F)cc1", "relative_enthalpy_kcal_per_mol": 2.2}

C3H6N2 (±0.15 kcal/mol)

{"isomer": "C=C/C=N/N", "relative_enthalpy_kcal_per_mol": 0.0}
{"isomer": "C=C/C=N\\N", "relative_enthalpy_kcal_per_mol": 2.3}

C13H11NO (±0.7 kcal/mol)

{"isomer": "C(=C/c1ccncc1)/Oc1ccccc1", "relative_enthalpy_kcal_per_mol": 0.0}
{"isomer": "C#CCCC(=O)Cc1ccc(C#N)cc1", "relative_enthalpy_kcal_per_mol": 21.7}
{"isomer": "CC#C[C@@H](O)/C=C/c1ccc(C#N)cc1", "relative_enthalpy_kcal_per_mol": 33.4}
{"isomer": "CC#C/C=C/OCc1ccc(C#N)cc1", "relative_enthalpy_kcal_per_mol": 39.1}
{"isomer": "CC#CCO/C=C\\c1ccc(C#N)cc1", "relative_enthalpy_kcal_per_mol": 40.2}